**Geometry and vibrations, computed (isolated molecules, Å, at the energy minimum)**

**CC(=O)N[C@H]1CC[C@H]2S[C@@H](N[C@H]3CN3)OC[C@@H]2O1, C11H19N3O3S**

37
CC(=O)N[C@H]1CC[C@H]2S[C@@H](N[C@H]3CN3)OC[C@@H]2O1 C11H19N3O3S
C 0.4128 -0.6336 -0.0946
H -2.1841 -0.3690 -1.0265
H 0.4731 5.8201 1.9979
N -0.4329 4.6541 0.3470
H 0.6598 -3.8943 1.4691
O 1.7275 1.2901 0.6061
H 1.6822 4.0306 -0.9590
H -0.2564 -4.7349 2.7472
N -1.5663 -2.7141 0.4368
C 1.4301 2.0884 -0.5031
C -1.4230 -0.6116 -1.7736
H 1.1856 6.0866 0.3382
C 1.7711 -0.0920 0.3067
H -0.5477 -2.3290 -2.7216
H 2.4857 -0.2839 -0.5028
S -0.3079 1.8024 -1.0825
C 0.7754 3.9790 0.8384
C -0.1049 0.0263 -1.3615
H -1.7703 -0.1971 -2.7197
H -2.1716 -2.6263 -2.1056
N 1.6743 3.4453 -0.1342
O -2.1864 -3.1503 2.5556
C -1.2287 -2.1220 -1.8956
H 2.1199 -0.5926 1.2061
H -0.2996 -0.4551 0.7187
C -1.4179 -3.3630 1.6388
H 2.0836 1.8265 -1.3415
C -0.2893 -4.3573 1.7317
H -0.2833 -3.7332 -0.8175
C -0.6101 -2.7123 -0.6343
O 0.5964 -2.0282 -0.2989
C 0.6432 5.4304 1.0045
H 0.6350 -0.1302 -2.1541
H -1.2074 4.5053 0.9828
H -2.2940 -2.0176 0.4439
H 0.6885 3.3489 1.7112
H -0.4625 -5.1866 1.0457

Frequencies (harmonic, cm-1): 29, 47, 56, 62, 69, 80, 134, 151, 170, 177, 211, 241, 290, 300, 327, 338, 351, 385, 402, 422, 466, 475, 491, 521, 539, 559, 598, 621, 643, 715, 731, 759, 816, 830, 853, 862, 870, 884, 920, 948, 954, 972, 978, 993, 1028, 1036, 1052, 1064, 1082, 1109, 1118, 1125, 1134, 1146, 1159, 1179, 1188, 1218, 1226, 1236, 1268, 1272, 1280, 1286, 1311, 1324, 1336, 1342, 1347, 1377, 1390, 1392, 1396, 1398, 1412, 1418, 1423, 1486, 1487, 1489, 1495, 1504, 1508, 1511, 1541, 1765, 3001, 3009, 3014, 3024, 3033, 3054, 3056, 3092, 3106, 3109, 3128, 3129, 3129, 3178, 3195, 3221, 3520, 3550, 3607
Zero-point energy: 196.2 kcal/mol
Entropy at 298.15 K (vibrations below 60 cm^-1 counted as 60): 564.3 J/(mol K)
Rotational constants (GHz): 0.758, 0.190, 0.182

**N#Cc1ccc(C/C(CCO)=N\O)cc1, C11H12N2O2**

27
N#Cc1ccc(C/C(CCO)=N\O)cc1 C11H12N2O2
H 1.5264 -1.4777 -3.1110
N 1.2329 1.9573 0.9801
C 0.7009 -0.4238 1.3557
O 2.5378 1.4502 0.8348
C -0.7117 -2.0095 -0.0114
C -1.3455 2.9102 1.0484
H -1.8665 -3.3237 -1.2623
H 2.0421 -0.3050 -0.9889
H -2.4167 3.0874 1.1209
N -0.7474 -3.6887 -4.5383
C -0.2019 -2.4721 -2.3151
C -1.0120 -2.6661 -1.1974
C 1.1914 -0.9698 -1.0517
C -0.5042 -3.1457 -3.5446
H 0.2140 3.6818 1.8431
H 0.0964 -0.8332 2.1654
H -1.6576 0.8139 0.7032
H -1.0349 3.1329 0.0240
C -1.0609 1.4518 1.3631
H -1.3797 1.2315 2.3857
C 0.3889 -1.1596 0.0759
H 3.0513 2.2503 0.7048
O -0.7333 3.7943 1.9649
C 0.3756 1.0406 1.2213
C 0.9036 -1.6209 -2.2402
H 1.7502 -0.5435 1.6132
H -1.3391 -2.1628 0.8565

Frequencies (harmonic, cm-1): 19, 31, 48, 73, 117, 142, 153, 212, 238, 245, 304, 349, 379, 401, 408, 415, 453, 501, 521, 548, 549, 590, 621, 656, 711, 755, 800, 840, 856, 862, 896, 932, 951, 977, 997, 1009, 1042, 1071, 1105, 1125, 1157, 1200, 1218, 1221, 1231, 1240, 1268, 1314, 1331, 1353, 1381, 1404, 1426, 1439, 1446, 1462, 1489, 1511, 1547, 1612, 1660, 1712, 2281, 3022, 3028, 3064, 3067, 3107, 3133, 3182, 3194, 3209, 3211, 3801, 3845
Zero-point energy: 135.3 kcal/mol
Entropy at 298.15 K (vibrations below 60 cm^-1 counted as 60): 500.1 J/(mol K)
Rotational constants (GHz): 1.254, 0.272, 0.255

**N/C=C/C=N/[SiH3], C3H8N2Si**

14
N/C=C/C=N/[SiH3] C3H8N2Si
C -0.4026 0.2218 -0.0124
C 1.7778 -0.7384 0.4065
H 3.0201 -1.8531 -0.7615
N 2.9685 -1.3429 0.1021
C 0.7694 -0.4952 -0.4532
H -3.9810 0.5113 -0.3783
H -2.6482 1.7133 1.2285
Si -2.7791 1.3481 -0.2060
H -0.3804 0.5309 1.0457
N -1.3959 0.4845 -0.7729
H 1.6971 -0.3948 1.4308
H -2.9425 2.5798 -1.0001
H 0.8076 -0.8176 -1.4860
H 3.4891 -1.7478 0.8570

Frequencies (harmonic, cm-1): 89, 114, 149, 208, 258, 334, 396, 416, 507, 528, 716, 718, 840, 845, 962, 967, 969, 973, 1010, 1056, 1192, 1250, 1331, 1336, 1419, 1651, 1679, 1710, 2193, 2255, 2260, 2937, 3172, 3181, 3599, 3717
Zero-point energy: 67.1 kcal/mol
Entropy at 298.15 K (vibrations below 60 cm^-1 counted as 60): 361.5 J/(mol K)
Rotational constants (GHz): 22.472, 0.890, 0.865

**COc1ccc(C(=O)CC(=O)C2CC2)cc1, C13H14O3**

30
COc1ccc(C(=O)CC(=O)C2CC2)cc1 C13H14O3
C -4.2031 -1.6243 0.0135
H 3.9480 -0.5923 1.0635
C 0.6861 0.3815 1.0350
H -2.6187 -3.1635 -0.1462
C -1.7840 1.0089 1.4387
C 1.8214 1.0526 -0.9976
C -2.8922 -2.1597 -0.4296
H -4.6893 -0.9102 -0.6333
H 1.8768 -0.6905 2.4539
O 4.1686 0.4698 -1.2048
H 1.7812 1.5354 -1.9610
C 2.9977 0.4754 -0.5275
C 3.0208 -0.1538 0.7241
C 4.1823 1.0911 -2.4779
H -4.8470 -2.2551 0.6055
H -2.5056 -1.8016 -1.3713
C -0.5199 0.2909 1.8906
H -0.2343 1.4489 -0.5940
H 5.1960 0.9874 -2.8483
H -2.7274 -1.4687 1.6886
C -2.9366 -1.1324 0.6845
H -2.4387 1.0540 2.3081
H -1.5738 2.0110 1.0740
O -0.5248 -0.3575 2.9199
C 1.8772 -0.2029 1.4897
H 3.4908 0.5979 -3.1621
C -2.4892 0.2348 0.3373
C 0.6741 1.0063 -0.2092
O -2.6641 0.7178 -0.7631
H 3.9280 2.1488 -2.4010

Frequencies (harmonic, cm-1): 16, 44, 56, 56, 78, 122, 133, 170, 237, 246, 258, 277, 303, 328, 379, 424, 462, 486, 513, 534, 605, 636, 646, 688, 736, 756, 805, 812, 826, 833, 842, 863, 900, 936, 954, 974, 1000, 1025, 1041, 1057, 1079, 1096, 1114, 1124, 1135, 1135, 1182, 1196, 1213, 1216, 1217, 1224, 1266, 1294, 1319, 1341, 1357, 1430, 1454, 1462, 1474, 1481, 1500, 1508, 1517, 1554, 1622, 1655, 1721, 1754, 3028, 3074, 3100, 3145, 3153, 3155, 3164, 3196, 3199, 3200, 3214, 3226, 3247, 3260
Zero-point energy: 153.0 kcal/mol
Entropy at 298.15 K (vibrations below 60 cm^-1 counted as 60): 518.8 J/(mol K)
Rotational constants (GHz): 1.002, 0.270, 0.243

**C=CO/N=C(/C(=O)O)c1nn(C#N)nc1[N+](=O)[O-], C7H4N6O5**

22
C=CO/N=C(/C(=O)O)c1nn(C#N)nc1[N+](=O)[O-] C7H4N6O5
H -0.9092 1.4614 3.2698
C 0.0745 -0.3633 -2.0113
H 0.5393 3.4362 3.7049
C 0.6786 2.8357 2.8217
H 1.4581 3.0971 2.1233
C -0.1119 1.7926 2.6233
N 1.5744 -0.6088 -0.4147
N 1.2233 -0.2763 -2.6418
O -2.1582 -0.0443 -1.9947
N 2.0913 -0.4307 -1.6412
C 0.2698 -0.5646 -0.6290
O -1.1674 -0.2686 -3.9249
O -2.5956 -1.9744 1.2089
N -0.8427 -0.0171 1.4824
N 4.5725 -0.3570 -2.0130
O 0.0552 1.0136 1.4918
N -1.1813 -0.2177 -2.7127
C -0.7213 -0.7549 0.4414
H -3.1252 -2.7556 1.0032
O -1.5088 -2.7004 -0.6204
C -1.6446 -1.9119 0.2801
C 3.4290 -0.3911 -1.8472

Frequencies (harmonic, cm-1): 16, 42, 53, 59, 75, 94, 110, 124, 130, 142, 202, 241, 262, 294, 316, 354, 401, 412, 459, 487, 514, 533, 597, 630, 645, 660, 686, 695, 720, 750, 789, 799, 851, 878, 912, 968, 984, 1065, 1085, 1184, 1202, 1247, 1263, 1316, 1352, 1376, 1408, 1422, 1449, 1504, 1562, 1620, 1664, 1707, 1796, 2323, 3181, 3233, 3284, 3769
Zero-point energy: 82.8 kcal/mol
Entropy at 298.15 K (vibrations below 60 cm^-1 counted as 60): 550.4 J/(mol K)
Rotational constants (GHz): 0.442, 0.379, 0.258